Distorted molecules, computed positions (Å) and forces (eV/Å, ±0.009). Atoms in the order of the SMILES, hydrogens last

## FC/C=C/CS

Energy above the relaxed shape: 2.485 eV

atom,x (Å),y (Å),z (Å),Fx (eV/Å),Fy (eV/Å),Fz (eV/Å)
F1,0.776,0.766,2.910,-0.503,-0.783,-0.627
C2,-0.037,-0.110,2.095,-0.327,0.402,2.417
C3,0.379,0.071,0.705,4.246,-2.223,-0.695
C4,-0.371,0.429,-0.338,-4.883,0.273,11.178
C5,0.030,0.503,-1.523,6.340,-0.889,-14.832
S6,-0.753,-0.846,-2.691,-1.069,2.463,-0.800
H7,-1.060,0.267,2.245,0.210,-0.250,-0.134
H8,0.033,-1.129,2.629,0.166,1.362,-1.417
H9,1.595,-0.295,0.465,-3.659,1.269,0.680
H10,-1.439,0.691,-0.159,0.730,-0.224,0.170
H11,-0.088,1.313,-2.279,-0.729,0.148,1.336
H12,1.133,0.253,-1.799,-1.485,0.393,1.383
H13,-0.318,-1.869,-2.098,0.966,-1.940,1.342

## N#CC[C@@H](c1ccccc1)C(F)F

Energy above the relaxed shape: 7.011 eV

atom,x (Å),y (Å),z (Å),Fx (eV/Å),Fy (eV/Å),Fz (eV/Å)
N1,-1.116,0.235,-3.394,-4.442,-0.099,11.759
C2,-1.650,0.225,-1.991,13.960,1.469,-39.602
C3,-2.011,0.172,-0.937,-8.872,-1.150,25.310
C4,-1.105,-0.713,-0.066,0.398,-0.504,1.126
C5,0.290,-0.154,0.088,-0.067,0.050,-0.024
C6,1.376,-0.864,-0.418,-0.014,-0.045,-0.046
C7,2.668,-0.367,-0.297,0.029,-0.014,0.011
C8,2.888,0.849,0.337,-0.039,0.005,0.008
C9,1.810,1.567,0.844,-0.006,0.009,0.003
C10,0.518,1.071,0.718,-0.015,0.010,0.017
C11,-1.771,-0.962,1.272,-0.055,0.008,0.124
F12,-2.143,0.207,1.860,0.022,-0.048,-0.036
F13,-2.912,-1.681,1.088,0.027,0.026,-0.017
H14,-2.048,1.183,-0.538,-0.272,0.338,0.829
H15,-3.026,-0.222,-0.945,-0.606,-0.141,0.672
H16,-1.028,-1.695,-0.536,-0.061,0.072,-0.107
H17,1.208,-1.807,-0.924,-0.004,0.017,0.000
H18,3.500,-0.928,-0.701,-0.018,0.005,0.004
H19,3.891,1.238,0.434,0.014,0.006,-0.004
H20,1.973,2.515,1.336,-0.001,-0.010,-0.007
H21,-0.312,1.638,1.119,0.019,-0.002,-0.008
H22,-1.134,-1.504,1.970,0.004,-0.002,-0.013

## C#CCC(=O)OC(=O)CCC=C

Energy above the relaxed shape: 3.351 eV

atom,x (Å),y (Å),z (Å),Fx (eV/Å),Fy (eV/Å),Fz (eV/Å)
C1,-0.208,0.927,-2.716,7.694,1.221,-3.239
C2,-1.286,0.737,-2.348,-1.933,-0.067,0.376
C3,-2.582,0.581,-1.959,-5.268,-5.094,-1.447
C4,-2.800,-0.810,-1.232,-0.779,-1.476,2.406
O5,-3.692,-1.624,-1.081,0.756,2.641,-1.830
O6,-1.662,-1.231,-0.510,0.364,-0.877,-0.696
C7,-1.052,-0.381,0.239,1.793,6.758,2.900
O8,-1.435,0.757,0.619,-1.658,-2.121,-1.456
C9,0.307,-0.579,0.756,1.229,-8.763,-4.586
C10,1.075,0.256,1.591,3.672,2.165,-3.916
C11,2.391,-0.264,2.032,0.539,-1.073,0.764
C12,3.591,0.273,1.672,-4.109,-1.606,1.035
H13,0.810,1.091,-3.213,-2.261,-0.369,1.323
H14,-3.331,0.278,-2.836,1.518,1.562,1.252
H15,-2.962,1.331,-1.352,-0.851,1.324,1.053
H16,1.024,-0.924,-0.133,-1.618,0.695,1.161
H17,0.188,-1.613,1.168,0.360,0.204,0.388
H18,1.252,1.082,0.875,0.157,0.529,1.000
H19,0.445,0.538,2.267,-3.015,2.278,4.846
H20,2.282,-1.172,2.699,0.637,1.054,-0.706
H21,4.440,-0.150,2.054,2.196,-0.612,0.531
H22,3.514,1.089,1.045,0.572,1.626,-1.158